Calculated electron affinities of radicals (isolated molecules, 298.15 K, from a machine-learned potential, ±2 kJ/mol):

radical: anion; electron affinity (kJ/mol)
CC#CC(O)[S]: CC#CC(O)[S-]; 245
O=C([CH]c1ccncc1)N=CS: O=C([CH-]c1ccncc1)N=CS; 272
O=C(Cc1ccncc1)N=C[S]: O=C(Cc1ccncc1)N=C[S-]; 307